Acidities (computed, isolated molecules, 298.15 K, ±0.02 eV)

CC(=O)CC(c1ccccc1)C1CCC1

{"ion_formed": "CC(=O)[CH-]C(c1ccccc1)C1CCC1", "atom": "C", "deprotonation_enthalpy_ev": 15.656}
{"ion_formed": "[CH2-]C(=O)CC(c1ccccc1)C1CCC1", "atom": "C", "deprotonation_enthalpy_ev": 15.747}

OOCc1ccc(C(F)(F)F)cc1

{"ion_formed": "[O-]OCc1ccc(C(F)(F)F)cc1", "atom": "O", "deprotonation_enthalpy_ev": 15.515}

O=Cc1cc2c(c(NCc3ccccc3)c1)CCC2

{"ion_formed": "O=Cc1cc2c(c([N-]Cc3ccccc3)c1)CCC2", "atom": "N", "deprotonation_enthalpy_ev": 15.272}

COC(=O)C(C)OS(C)(=O)=O

{"ion_formed": "COC(=O)[C-](C)OS(C)(=O)=O", "atom": "C", "deprotonation_enthalpy_ev": 15.413}
{"ion_formed": "[CH2-]S(=O)(=O)OC(C)C(=O)OC", "atom": "C", "deprotonation_enthalpy_ev": 15.633}

CCC(N)C(=O)OCC=O

{"ion_formed": "CCC(N)C(=O)O[CH-]C=O", "atom": "C", "deprotonation_enthalpy_ev": 15.387}
{"ion_formed": "CC[C-](N)C(=O)OCC=O", "atom": "C", "deprotonation_enthalpy_ev": 15.673}
{"ion_formed": "CCC([NH-])C(=O)OCC=O", "atom": "N", "deprotonation_enthalpy_ev": 16.428}

OCc1ccc2cc[nH]c2c1

{"ion_formed": "OCc1ccc2cc[n-]c2c1", "atom": "N", "deprotonation_enthalpy_ev": 14.974}
{"ion_formed": "[O-]Cc1ccc2cc[nH]c2c1", "atom": "O", "deprotonation_enthalpy_ev": 16.034}